# Bond lengths and angles (calculated, isolated molecules, atoms numbered as in the SMILES, hydrogens last)

## C#CC[C@@H](N)COC(F)(F)F

bond: length (Å)
C1#C2: 1.205
C2-C3: 1.461
C3-C4: 1.529
C4-N5: 1.454
C4-C6: 1.509
C6-O7: 1.439
O7-C8: 1.337
C8-F9: 1.321
C8-F10: 1.339
C8-F11: 1.337

angle: value (degrees)
C1-C2-C3: 177.6
C2-C3-C4: 111.3
C3-C4-N5: 109.2
C3-C4-C6: 109.0
N5-C4-C6: 108.8
C4-C6-O7: 106.6
C6-O7-C8: 115.2
O7-C8-F9: 108.4
O7-C8-F10: 112.5
O7-C8-F11: 112.7
F9-C8-F10: 108.3
F9-C8-F11: 108.3
F10-C8-F11: 106.5

## [N-]=[N+]=CCC(=O)NCF

bond: length (Å)
N1=N2: 1.138
N2=C3: 1.301
C3-C4: 1.496
C4-C5: 1.525
C5=O6: 1.212
C5-N7: 1.368
N7-C8: 1.414
C8-F9: 1.387

angle: value (degrees)
N1-N2-C3: 178.9
N2-C3-C4: 119.7
C3-C4-C5: 117.2
C4-C5-O6: 120.8
C4-C5-N7: 115.9
O6-C5-N7: 123.3
C5-N7-C8: 121.5
N7-C8-F9: 111.0

## CN(/C=C\CN)CCCl

bond: length (Å)
C1-N2: 1.459
N2-C3: 1.416
C3=C4: 1.336
C4-C5: 1.494
C5-N6: 1.464
N2-C7: 1.453
C7-C8: 1.515
C8-Cl9: 1.784

angle: value (degrees)
C1-N2-C3: 113.5
C1-N2-C7: 111.8
C3-N2-C7: 112.3
N2-C3-C4: 124.4
C3-C4-C5: 125.0
C4-C5-N6: 109.3
N2-C7-C8: 109.8
C7-C8-Cl9: 110.1